## Reaction energies (computed, gas phase, 298.15 K, from a machine-learned potential, ±3 kJ/mol)

| reaction | heat of reaction (kJ/mol) | ΔG (kJ/mol) |
| --- | --- | --- |
| C#Cc1cc(C)on1 + nitric acid, O[N+](=O)[O-] ⇌ C#Cc1noc(C)c1[N+](=O)[O-] + water, O | -97 | -92 |
| C#Cc1cc(C)on1 + chlorine, ClCl ⇌ C#Cc1noc(C)c1Cl + hydrogen chloride, Cl | -104 | -103 |
| C#Cc1cc(C)on1 + chlorine, ClCl ⇌ C#Cc1cc(CCl)on1 + hydrogen chloride, Cl | -99 | -97 |
| C#Cc1cc(C)on1 + hydrogen, [H][H] ⇌ C=Cc1cc(C)on1 | -187 | -150 |
| C#Cc1cc(C)on1 + methane, C ⇌ acetylene, C#C + Cc1cc(C)on1 | 14 | 13 |